Enthalpies of isomers (computed, isolated molecules, 298.15 K):

C4H3NO2 (±0.014 eV):

| isomer | enthalpy above the lowest of these (eV) |
| --- | --- |
| C#C/C=C/[N+](=O)[O-] | 4.094 |
| N#CC(=O)CC=O | 0.259 |
| N#C[C@@H]1COC1=O | 0.000 |

C5H6N2O2 (±0.008 eV):

| isomer | enthalpy above the lowest of these (eV) |
| --- | --- |
| N#C[C@@H]1C[C@@H](N)OC1=O | 0.007 |
| N#C[C@@H]1C[C@H](N)OC1=O | 0.000 |

C10H19NO3 (±0.03 eV):

| isomer | enthalpy above the lowest of these (eV) |
| --- | --- |
| COC(=O)C/C(=N\CC(C)(C)C)OC | 1.515 |
| CN(C)CC(=O)OC(=O)CC(C)(C)C | 1.170 |
| COC(=O)CC(=O)N(C)CC(C)(C)C | 0.835 |
| COC(=O)CN(C)C(=O)CC(C)(C)C | 0.805 |
| CC(=O)OCC(=O)N(C)CC(C)(C)C | 0.737 |
| CC(=O)OCN(C)C(=O)CC(C)(C)C | 0.580 |
| C[C@@H](CC(C)(C)C)OC(=O)CC(N)=O | 0.045 |
| C[C@@H](CC(N)=O)OC(=O)CC(C)(C)C | 0.000 |

C16H26N2O3S (±0.014 eV):

| isomer | enthalpy above the lowest of these (eV) |
| --- | --- |
| CN(CCS[C@@H]1OCOC[C@H]2CCNCC[C@@H]21)c1ccoc1 | 0.148 |
| CN(CCS[C@@H]1OCOC[C@@H]2CCNCC[C@@H]21)c1ccoc1 | 0.062 |
| CN(CCS[C@@H]1OCOC[C@H]2CCNCC[C@H]21)c1ccoc1 | 0.022 |
| CN(CCS[C@@H]1OCOC[C@@H]2CCNCC[C@H]21)c1ccoc1 | 0.000 |

C7H11F2NO (±0.02 eV):

| isomer | enthalpy above the lowest of these (eV) |
| --- | --- |
| N=C(CC1CC1)OCC(F)F | 0.939 |
| O=CN(CC(F)F)CC1CC1 | 0.591 |
| C=C(C)CC(=N)OCC(F)F | 0.544 |
| C/N=C(\CC(C)=O)CC(F)F | 0.292 |
| CC(C)/C=N/C(=O)CC(F)F | 0.000 |

C12H22ClNO (±0.011 eV):

| isomer | enthalpy above the lowest of these (eV) |
| --- | --- |
| CN(C)[C@@]12CCCO[C@H]1CCC[C@@H](Cl)C2 | 0.093 |
| CN(C)[C@@]12CCCO[C@@H]1CCC[C@H](Cl)C2 | 0.079 |
| CN(C)[C@@]12CCCO[C@@H]1CCC[C@@H](Cl)C2 | 0.072 |
| CN(C)[C@@]12CCCO[C@H]1CCC[C@H](Cl)C2 | 0.000 |

C11H19N3O6S2 (±0.014 eV):

| isomer | enthalpy above the lowest of these (eV) |
| --- | --- |
| CO[C@@H]1CCC[C@@H]1S(=O)(=O)NCS(=O)(=O)c1n[nH]cc1CO | 0.048 |
| CO[C@@H]1CCC[C@H]1S(=O)(=O)NCS(=O)(=O)c1n[nH]cc1CO | 0.000 |

C11H14ClN3O2 (±0.012 eV):

| isomer | enthalpy above the lowest of these (eV) |
| --- | --- |
| O=C(c1nc[nH]c1Cl)[C@@]12CCNC[C@H]1OCC2 | 0.346 |
| O=C(c1nc[nH]c1Cl)[C@@]12CCNC[C@@H]1OCC2 | 0.000 |